# Conformers (computed, gas phase, atoms numbered as in the SMILES, hydrogens last, ±0.4 kJ/mol)

## C/C(Cl)=C\C(C)(C)C

conformer: shape, relative energy (kJ/mol)
1: C2-C4-C5-C6 -62°, 0.0
2: C2-C4-C5-C6 0°, 2.7
3: C2-C4-C5-C6 -1°, 8.1

## C/C(Cl)=C/C=O

1: C2-C4-C5-O6 180°, 0.0
2: C2-C4-C5-O6 -1°, 15.1

11
C/C(Cl)=C/C=O conformer 1, 0.0 kJ/mol
C -1.498 0.942 0.140
C -0.123 0.458 -0.168
Cl 0.824 1.595 -1.073
C 0.373 -0.730 0.197
C 1.724 -1.219 -0.097
O 2.110 -2.309 0.269
H -2.041 0.193 0.711
H -2.036 1.153 -0.783
H -1.450 1.867 0.713
H -0.262 -1.400 0.761
H 2.379 -0.549 -0.671

11
C/C(Cl)=C/C=O conformer 2, 15.1 kJ/mol
C 1.289 -1.201 0.195
C -0.028 -0.530 -0.005
Cl -1.338 -1.628 -0.196
C -0.191 0.801 -0.032
C -1.439 1.560 -0.218
O -2.540 1.091 -0.402
H 1.248 -1.846 1.071
H 2.079 -0.466 0.323
H 1.519 -1.832 -0.664
H 0.703 1.398 0.102
H -1.303 2.654 -0.176

## C/C(Cl)=C\C=O

1: C2-C4-C5-O6 -179°, 0.0
2: C2-C4-C5-O6 0°, 2.7

11
C/C(Cl)=C\C=O conformer 1, 0.0 kJ/mol
C -0.147 0.748 -1.258
C -0.751 -0.213 -0.290
Cl -2.331 -0.747 -0.764
C -0.236 -0.689 0.851
C 1.084 -0.316 1.368
O 1.529 -0.771 2.400
H -0.074 0.281 -2.239
H 0.841 1.070 -0.946
H -0.790 1.621 -1.357
H -0.797 -1.391 1.451
H 1.672 0.407 0.783

11
C/C(Cl)=C\C=O conformer 2, 2.7 kJ/mol
C 0.743 -0.790 1.017
C 0.672 0.451 0.201
Cl 1.992 1.543 0.473
C -0.262 0.814 -0.691
C -1.454 0.027 -1.054
O -1.776 -1.053 -0.608
H 1.671 -1.316 0.794
H 0.764 -0.527 2.074
H -0.108 -1.429 0.808
H -0.154 1.763 -1.199
H -2.088 0.515 -1.814